Relaxed molecules: calculated positions (Å); atoms in no particular order

atom x y z
C1 0.204 0.566 -0.883
C2 -0.003 -1.849 -1.377
H3 -2.239 2.878 -0.430
C4 0.599 -0.555 -1.805
O5 0.278 -2.932 -2.156
C6 -0.802 -2.213 -0.342
C7 1.398 2.132 2.377
H8 -1.618 -4.259 0.151
C9 0.582 1.847 1.145
H10 -0.882 3.351 1.588
H11 0.279 -0.333 -2.825
H12 1.858 0.272 0.450
C13 -1.032 -3.621 -0.486
C14 -0.580 2.578 0.893
H15 2.287 1.494 2.385
H16 -1.550 1.092 -1.995
O17 0.649 1.976 3.575
C18 -0.951 1.304 -1.119
C19 -1.342 2.308 -0.235
C20 -0.357 -3.999 -1.596
H21 -0.233 -4.938 -2.104
H22 0.253 1.102 3.558
H23 1.686 -0.657 -1.831
H24 1.731 3.168 2.383
H25 -1.177 -1.557 0.424
C26 0.961 0.847 0.255

SMILES: OCc1cccc(Cc2ccco2)c1

atom x y z
O1 -1.770 1.124 -0.849
H2 0.695 2.979 -1.135
C3 0.882 -1.639 1.205
H4 -0.880 -1.327 -0.033
C5 -0.911 3.210 -2.469
H6 1.483 -2.098 0.419
C7 -0.231 -3.521 2.728
O8 1.594 0.510 -0.425
H9 -0.812 -0.283 1.348
C10 -0.582 1.276 -0.966
H11 0.747 1.918 -2.513
H12 1.566 -1.034 1.799
N13 -1.676 3.880 -3.017
H14 -0.679 -4.268 3.335
C15 0.288 -2.678 2.042
C16 0.069 2.372 -1.790
C17 0.408 0.334 -0.263
C18 -0.188 -0.751 0.584

SMILES: C#CCCC(=O)C(=O)CC#N